Isomers, calculated (gas phase, 298.15 K):

**C7H11FO2 (±0.8 kJ/mol)**

isomer: relative enthalpy (kJ/mol)
C=CO[C@@H](F)/C=C/CCO: 0
C=CO[C@@H](F)/C=C\CCO: 4

**C10H14O4 (±3 kJ/mol)**

OC[C@@H](O)[C@H](O)COc1ccccc1: 0
CC(=O)CC[C@@H](O)[C@@H](O)c1ccco1: 7
COC[C@@H](O)[C@@H](O)Oc1ccccc1: 14

**C12H11N7O2S (±1.3 kJ/mol)**

N#C/C(Cc1cccc(C(=O)Nc2nnsn2)c1)=N/OCN: 0
N#C/C(Cc1cccc(C(=O)Nc2nnsn2)c1)=N\OCN: 7

**C15H22ClN3O (±1.3 kJ/mol)**

CC[C@@H]1CC[C@@]2(/C(Cl)=N/c3ncno3)CC[C@H]2C[C@@H]1C: 0
CC[C@@H]1CC[C@@]2(/C(Cl)=N/c3ncno3)CC[C@@H]2C[C@H]1C: 22
CC[C@@H]1CC[C@@]2(/C(Cl)=N\c3ncno3)CC[C@@H]2C[C@H]1C: 56
CC[C@@H]1CC[C@@]2(/C(Cl)=N\c3ncno3)CC[C@@H]2C[C@@H]1C: 57

**C10H11NO2 (±1 kJ/mol)**

Nc1ccc(/C=C/[C@@H](O)C=O)cc1: 0
Nc1ccc(/C=C\[C@@H](O)C=O)cc1: 9

**C9H11F2N5O5S3 (±1.4 kJ/mol)**

C#C[C@@H]1S[C@@](N)(S(N)(=O)=O)C[C@@]1(OC(F)(F)Oc1nnon1)SC: 0
C#C[C@@H]1S[C@](N)(S(N)(=O)=O)C[C@@]1(OC(F)(F)Oc1nnon1)SC: 1
C#C[C@@H]1S[C@@](N)(S(N)(=O)=O)C[C@]1(OC(F)(F)Oc1nnon1)SC: 2
C#C[C@@H]1S[C@](N)(S(N)(=O)=O)C[C@]1(OC(F)(F)Oc1nnon1)SC: 3

**C2F3N3OS (±1.9 kJ/mol)**

FC(F)(F)Oc1nnsn1: 0
FC(F)(F)Oc1nnns1: 67
FC(F)(F)Sc1nnno1: 162

**C15H29N4PS (±1.3 kJ/mol)**

CC(C)C[C@@H](C)[C@]1(P(C)C)C[C@@]1(S)CCCn1ncnn1: 0
CC(C)C[C@@H](C)[C@@]1(P(C)C)C[C@]1(S)CCCn1ncnn1: 8
CC(C)C[C@@H](C)[C@@]1(P(C)C)C[C@@]1(S)CCCn1ncnn1: 16
CC(C)C[C@@H](C)[C@]1(P(C)C)C[C@]1(S)CCCn1ncnn1: 17